# Torsional energies, computed (isolated molecules, the rest relaxed at each angle, atoms numbered as in the SMILES, hydrogens last, machine-learned potential, ±0.4 kJ/mol)

## CS/C=C/Cl

C1-S2-C3-C4 angle (degrees): energy (kJ/mol)
-150: 5.1
-120: 5.4
-90: 10.2
-60: 13.7
-30: 6.5
0: 0.0
30: 6.5
60: 13.7
90: 10.2
120: 5.4
150: 5.1
180: 7.9

## O=[N+]([O-])c1ccc(-c2cnco2)cc1

O1-N2-C4-C5 angle (degrees): energy (kJ/mol)
-150: 4.0
-120: 15.8
-90: 24.0
-60: 15.9
-30: 4.0
0: 0.0
30: 4.0
60: 15.9
90: 24.0
120: 15.8
150: 4.0
180: 0.0

## ClC[C@@H]1CCN1

Cl1-C2-C3-C4 angle (degrees): energy (kJ/mol)
-150: 23.1
-120: 24.7
-90: 4.5
-60: 4.6
-30: 23.0
0: 25.8
30: 6.5
60: 2.1
90: 16.5
120: 18.5
150: 2.9
180: 3.2

## c1csc([C@@H]2N[C@@H]2C2CCC2)c1

N6-C7-C8-C9 angle (degrees): energy (kJ/mol)
-150: 10.6
-120: 17.4
-90: 22.5
-60: 11.7
-30: 3.1
0: 6.9
30: 9.4
60: 3.8
90: 0.0
120: 6.4
150: 15.1
180: 13.8